Computed reaction enthalpies from bond strengths (gas phase, 298.15 K, bond dissociation enthalpies in kJ/mol, ±2 kJ/mol)

C1NC2OCOC2N1 + chlorine, ClCl -> hydrogen chloride, Cl + ClC1OC2NCNC2O1
Broken: H-C in C1NC2OCOC2N1 397.6, Cl-Cl in chlorine, ClCl 242.0
Formed: H-Cl in hydrogen chloride, Cl 431.1, C-Cl in ClC1OC2NCNC2O1 361.7
ΔH = 639.6 - 792.8 = -153.2 kJ/mol